Reaction energies, calculated (gas phase, 298.15 K, machine-learned potential, ±0.03 eV):

reaction	type	reaction enthalpy (eV)
O=CCC=COc1ccccc1 + hydrogen bromide (Br) = O=CCCC(Br)Oc1ccccc1	addition of hydrogen bromide to the C=C bond	-0.803
O=CCC=COc1ccccc1 + water (O) = O=CCC(O)COc1ccccc1	addition of water to the C=C bond	-0.487
O=CCC=COc1ccccc1 + hydrogen chloride (Cl) = O=CCCC(Cl)Oc1ccccc1	addition of hydrogen chloride to the C=C bond	-0.737
O=CCC=COc1ccccc1 + methane (C) = C=COc1ccccc1 + propanal (CCC=O)	exchange of groups with methane	0.176
O=CCC=COc1ccccc1 + hydrogen ([H][H]) = O=CCCCOc1ccccc1	hydrogenation of the C=C bond	-1.241
O=CCC=COc1ccccc1 + chlorine (ClCl) = O=CCC=COc1ccccc1Cl + hydrogen chloride (Cl)	chlorination of the aromatic ring	-1.181
O=CCC=COc1ccccc1 + hydrogen cyanide (C#N) = N#CC(O)CC=COc1ccccc1	addition of hydrogen cyanide to the carbonyl group	-0.623
O=CCC=COc1ccccc1 + nitric acid (O[N+](=O)[O-]) = O=CCC=COc1cccc([N+](=O)[O-])c1 + water (O)	nitration of the aromatic ring with nitric acid	-1.241
O=CCC=C[SiH3] + hydrogen chloride (Cl) = O=CCCC([SiH3])Cl	addition of hydrogen chloride to the C=C bond	-0.607
O=CCC=C[SiH3] + water (O) = OC(O)CC=C[SiH3]	hydration of the carbonyl group	-0.338
O=CCC=C[SiH3] + chlorine (ClCl) = O=CC(Cl)C=C[SiH3] + hydrogen chloride (Cl)	chlorination of a saturated carbon	-1.194
O=CCC=C[SiH3] + water (O) = O=CCCC(O)[SiH3]	addition of water to the C=C bond	-0.243
O=CCC=C[SiH3] + bromine (BrBr) = O=CCC(Br)C([SiH3])Br	addition of bromine to the C=C bond	-1.185
O=CCC=C[SiH3] + hydrogen cyanide (C#N) = N#CC(O)CC=C[SiH3]	addition of hydrogen cyanide to the carbonyl group	-0.633
O=CCC=C[SiH3] + water (O) = O=CCC(O)C[SiH3]	addition of water to the C=C bond	-0.580
O=CCC=C[SiH3] + methane (C) = CC=C[SiH3] + acetaldehyde (CC=O)	exchange of groups with methane	0.042
O=CCC=Cc1ccc(Cl)cc1 + methanol (CO) = COC(O)CC=Cc1ccc(Cl)cc1	addition of methanol to the carbonyl group	-0.543
O=CCC=Cc1ccc(Cl)cc1 + water (O) = O=CCCC(O)c1ccc(Cl)cc1	addition of water to the C=C bond	-0.416
O=CCC=Cc1ccc(Cl)cc1 + bromine (BrBr) = O=CCC(Br)C(Br)c1ccc(Cl)cc1	addition of bromine to the C=C bond	-1.106
O=CCC=Cc1ccc(Cl)cc1 + hydrogen bromide (Br) = O=CCCC(Br)c1ccc(Cl)cc1	addition of hydrogen bromide to the C=C bond	-0.688
O=CCC=Cc1ccc(Cl)cc1 + hydrogen chloride (Cl) = O=CCCC(Cl)c1ccc(Cl)cc1	addition of hydrogen chloride to the C=C bond	-0.596
O=CCC=Cc1ccc(Cl)cc1 + methane (C) = C=CCC=O + Cc1ccc(Cl)cc1	exchange of groups with methane	0.311
O=CCC=Cc1ccc(Cl)cc1 + water (O) = OC(O)CC=Cc1ccc(Cl)cc1	hydration of the carbonyl group	-0.391
O=CCC=Cc1ccc(Cl)cc1 + water (O) = O=CCC(O)Cc1ccc(Cl)cc1	addition of water to the C=C bond	-0.485
O=CCC=Cc1ccc([N+](=O)[O-])cc1 + methane (C) = CC=Cc1ccc([N+](=O)[O-])cc1 + acetaldehyde (CC=O)	exchange of groups with methane	0.047
O=CCC=Cc1ccc([N+](=O)[O-])cc1 + water (O) = O=[N+]([O-])c1ccc(C=CCC(O)O)cc1	hydration of the carbonyl group	-0.388
O=CCC=Cc1ccc([N+](=O)[O-])cc1 + bromine (BrBr) = O=CCC(Br)C(Br)c1ccc([N+](=O)[O-])cc1	addition of bromine to the C=C bond	-1.079
O=CCC=Cc1ccc([N+](=O)[O-])cc1 + methane (C) = formaldehyde (C=O) + CCC=Cc1ccc([N+](=O)[O-])cc1	exchange of groups with methane	0.417
O=CCC=Cc1ccc([N+](=O)[O-])cc1 + hydrogen bromide (Br) = O=CCCC(Br)c1ccc([N+](=O)[O-])cc1	addition of hydrogen bromide to the C=C bond	-0.673
O=CCC=Cc1ccc([N+](=O)[O-])cc1 + water (O) = O=CCC(O)Cc1ccc([N+](=O)[O-])cc1	addition of water to the C=C bond	-0.482
O=CCC=Cc1ccc([N+](=O)[O-])cc1 + methylamine (CN) = CN=CCC=Cc1ccc([N+](=O)[O-])cc1 + water (O)	imine formation with methylamine	-0.227
O=CCC=Cc1ccc([N+](=O)[O-])cc1 + 1,3-butadiene (C=CC=C) = O=CCC1CC=CCC1c1ccc([N+](=O)[O-])cc1	Diels-Alder reaction with 1,3-butadiene	-1.661
O=CCC=Cc1cccs1 + nitric acid (O[N+](=O)[O-]) = O=CCC=Cc1ccc([N+](=O)[O-])s1 + water (O)	nitration of the aromatic ring with nitric acid	-1.159
O=CCC=Cc1cccs1 + chlorine (ClCl) = O=CCC=Cc1cc(Cl)cs1 + hydrogen chloride (Cl)	chlorination of the aromatic ring	-1.201
O=CCC=Cc1cccs1 + methane (C) = 2-vinylthiophene (C=Cc1cccs1) + propanal (CCC=O)	exchange of groups with methane	0.156
O=CCC=Cc1cccs1 + hydrogen bromide (Br) = O=CCC(Br)Cc1cccs1	addition of hydrogen bromide to the C=C bond	-0.651
O=CCC=Cc1cccs1 + 1,3-butadiene (C=CC=C) = O=CCC1CC=CCC1c1cccs1	Diels-Alder reaction with 1,3-butadiene	-1.658
O=CCC=Cc1cccs1 + hydrogen chloride (Cl) = O=CCC(Cl)Cc1cccs1	addition of hydrogen chloride to the C=C bond	-0.574
O=CCC=Cc1cccs1 + hydrogen peroxide (OO) = O=C(O)CC=Cc1cccs1 + water (O)	oxidation of the C(=O)-H group with hydrogen peroxide	-3.848
O=CCC=Cc1cccs1 + water (O) = OC(O)CC=Cc1cccs1	hydration of the carbonyl group	-0.402
C#CC(O)C=CC#CC + hydrogen chloride (Cl) = C#CC(O)CC(Cl)C#CC	addition of hydrogen chloride to the C=C bond	-0.523
C#CC(O)C=CC#CC = C#CC(=O)C=CC#CC + hydrogen ([H][H])	loss of hydrogen from the alcohol	0.532
C#CC(O)C=CC#CC + water (O) = C#CC(O)C(O)CC#CC	addition of water to the C=C bond	-0.504
C#CC(O)C=CC#CC + hydrogen bromide (Br) = C#CC(O)CC(Br)C#CC	addition of hydrogen bromide to the C=C bond	-0.632
C#CC(O)C=CC#CC + water (O) = C#CC(O)CC(O)C#CC	addition of water to the C=C bond	-0.384
C#CC(O)C=CC#CC + methane (C) = propyne (C#CC) + CC#CC=CCO	exchange of groups with methane	0.076
C#CC(O)C=CC#CC + bromine (BrBr) = C#CC(O)C(Br)C(Br)C#CC	addition of bromine to the C=C bond	-1.066
C#CC(O)C=CC#CC + hydrogen ([H][H]) = C=CC(O)C=CC#CC	hydrogenation of the C#C bond to C=C	-1.868
C#CC(O)C=CCl + water (O) = C#CC(O)CC(O)Cl	addition of water to the C=C bond	-0.770
C#CC(O)C=CCl + 1,3-butadiene (C=CC=C) = C#CC(O)C1CC=CCC1Cl	Diels-Alder reaction with 1,3-butadiene	-1.940
C#CC(O)C=CCl + hydrogen bromide (Br) = C#CC(O)C(Br)CCl	addition of hydrogen bromide to the C=C bond	-0.780
C#CC(O)C=CCl + methane (C) = propyne (C#CC) + OCC=CCl	exchange of groups with methane	0.072
C#CC(O)C=CCl + hydrogen ([H][H]) = C#CC(O)CCCl	hydrogenation of the C=C bond	-1.403
C#CC(O)C=CCl + hydrogen ([H][H]) = C=CC(O)C=CCl	hydrogenation of the C#C bond to C=C	-1.875
C#CC(O)C=CCl + water (O) = C#CC(O)C(O)CCl	addition of water to the C=C bond	-0.633
C#CC(O)C=CCl + bromine (BrBr) = C#CC(O)C(Br)C(Cl)Br	addition of bromine to the C=C bond	-1.046
C#CC(O)C=CN(C)C + hydrogen bromide (Br) = C#CC(O)CC(Br)N(C)C	addition of hydrogen bromide to the C=C bond	-0.831
C#CC(O)C=CN(C)C + bromine (BrBr) = C#CC(O)C(Br)C(Br)N(C)C	addition of bromine to the C=C bond	-1.223
C#CC(O)C=CN(C)C + hydrogen bromide (Br) = C#CC(O)C(Br)CN(C)C	addition of hydrogen bromide to the C=C bond	-0.578
C#CC(O)C=CN(C)C + chlorine (ClCl) = C#CC(O)(Cl)C=CN(C)C + hydrogen chloride (Cl)	chlorination of a saturated carbon	-1.352
C#CC(O)C=CN(C)C + water (O) = C#CC(O)C(O)CN(C)C	addition of water to the C=C bond	-0.411
C#CC(O)C=CN(C)C + hydrogen chloride (Cl) = C#CC(O)C(Cl)CN(C)C	addition of hydrogen chloride to the C=C bond	-0.478
C#CC(O)C=CN(C)C + hydrogen ([H][H]) = C#CC(O)CCN(C)C	hydrogenation of the C=C bond	-1.202
C#CC(O)C=CN(C)C + hydrogen ([H][H]) = C=CC(O)C=CN(C)C	hydrogenation of the C#C bond to C=C	-1.843
C#CC(O)C=CNC(C)=O + methane (C) = C#CC(C)O + C=CNC(C)=O	exchange of groups with methane	0.176
C#CC(O)C=CNC(C)=O + hydrogen chloride (Cl) = C#CC(O)CC(Cl)NC(C)=O	addition of hydrogen chloride to the C=C bond	-0.575
C#CC(O)C=CNC(C)=O + hydrogen ([H][H]) = C=CC(O)C=CNC(C)=O	hydrogenation of the C#C bond to C=C	-1.825
C#CC(O)C=CNC(C)=O + water (O) = C#CC(O)C(O)CNC(C)=O	addition of water to the C=C bond	-0.526
C#CC(O)C=CNC(C)=O + hydrogen chloride (Cl) = C#CC(O)C(Cl)CNC(C)=O	addition of hydrogen chloride to the C=C bond	-0.629
C#CC(O)C=CNC(C)=O + methane (C) = C#CC(O)C=CNC=O + ethane (CC)	exchange of groups with methane	0.447
C#CC(O)C=CNC(C)=O + bromine (BrBr) = C#CC(O)C(Br)C(Br)NC(C)=O	addition of bromine to the C=C bond	-1.126
C#CC(O)C=CNC(C)=O + 1,3-butadiene (C=CC=C) = C#CC(O)C1CC=CCC1NC(C)=O	Diels-Alder reaction with 1,3-butadiene	-1.827
C#CC(O)C=Cc1ccc([N+](=O)[O-])cc1 + chlorine (ClCl) = C#CC(O)C=Cc1ccc([N+](=O)[O-])cc1Cl + hydrogen chloride (Cl)	chlorination of the aromatic ring	-1.192
C#CC(O)C=Cc1ccc([N+](=O)[O-])cc1 + hydrogen ([H][H]) = C#CC(O)CCc1ccc([N+](=O)[O-])cc1	hydrogenation of the C=C bond	-1.259
C#CC(O)C=Cc1ccc([N+](=O)[O-])cc1 + methane (C) = propyne (C#CC) + O=[N+]([O-])c1ccc(C=CCO)cc1	exchange of groups with methane	0.082
C#CC(O)C=Cc1ccc([N+](=O)[O-])cc1 + 1,3-butadiene (C=CC=C) = C#CC(O)C1CC=CCC1c1ccc([N+](=O)[O-])cc1	Diels-Alder reaction with 1,3-butadiene	-1.728
C#CC(O)C=Cc1ccc([N+](=O)[O-])cc1 + hydrogen bromide (Br) = C#CC(O)C(Br)Cc1ccc([N+](=O)[O-])cc1	addition of hydrogen bromide to the C=C bond	-0.725
C#CC(O)C=Cc1ccc([N+](=O)[O-])cc1 + hydrogen ([H][H]) = C=CC(O)C=Cc1ccc([N+](=O)[O-])cc1	hydrogenation of the C#C bond to C=C	-1.882
C#CC(O)C=Cc1ccc([N+](=O)[O-])cc1 + water (O) = C#CC(O)C(O)Cc1ccc([N+](=O)[O-])cc1	addition of water to the C=C bond	-0.521
C#CC(O)C=Cc1ccc([N+](=O)[O-])cc1 + chlorine (ClCl) = C#CC(O)(Cl)C=Cc1ccc([N+](=O)[O-])cc1 + hydrogen chloride (Cl)	chlorination of a saturated carbon	-1.315
C#CC=CC(O)C(C)(C)C + water (O) = C#CCC(O)C(O)C(C)(C)C	addition of water to the C=C bond	-0.343
C#CC=CC(O)C(C)(C)C + hydrogen ([H][H]) = C#CCCC(O)C(C)(C)C	hydrogenation of the C=C bond	-1.156
C#CC=CC(O)C(C)(C)C = C#CC=CC(=O)C(C)(C)C + hydrogen ([H][H])	loss of hydrogen from the alcohol	0.607
C#CC=CC(O)C(C)(C)C + chlorine (ClCl) = C#CC=CC(O)C(C)(C)CCl + hydrogen chloride (Cl)	chlorination of a saturated carbon	-1.265
C#CC=CC(O)C(C)(C)C + hydrogen bromide (Br) = C#CCC(Br)C(O)C(C)(C)C	addition of hydrogen bromide to the C=C bond	-0.579
C#CC=CC(O)C(C)(C)C + chlorine (ClCl) = C#CC=CC(O)(Cl)C(C)(C)C + hydrogen chloride (Cl)	chlorination of a saturated carbon	-1.382
C#CC=CC(O)C(C)(C)C + 1,3-butadiene (C=CC=C) = C#CC1CC=CCC1C(O)C(C)(C)C	Diels-Alder reaction with 1,3-butadiene	-1.501
C#CC=CC(O)C(C)(C)C + bromine (BrBr) = C#CC(Br)C(Br)C(O)C(C)(C)C	addition of bromine to the C=C bond	-0.847
C#CC=CC(O)C(F)F = C#CC=CC(=O)C(F)F + hydrogen ([H][H])	loss of hydrogen from the alcohol	0.850
C#CC=CC(O)C(F)F + hydrogen chloride (Cl) = C#CC(Cl)CC(O)C(F)F	addition of hydrogen chloride to the C=C bond	-0.400
C#CC=CC(O)C(F)F + hydrogen bromide (Br) = C#CCC(Br)C(O)C(F)F	addition of hydrogen bromide to the C=C bond	-0.637
C#CC=CC(O)C(F)F + water (O) = C#CCC(O)C(O)C(F)F	addition of water to the C=C bond	-0.474
C#CC=CC(O)C(F)F = C#CC=CC=C(F)F + water (O)	loss of water	0.428
C#CC=CC(O)C(F)F + bromine (BrBr) = C#CC(Br)C(Br)C(O)C(F)F	addition of bromine to the C=C bond	-0.945
C#CC=CC(O)C(F)F + hydrogen bromide (Br) = C#CC(Br)CC(O)C(F)F	addition of hydrogen bromide to the C=C bond	-0.588
C#CC=CC(O)C(F)F + water (O) = C#CC(O)CC(O)C(F)F	addition of water to the C=C bond	-0.354